**Computed conformers (isolated molecules, atoms numbered as in the SMILES, hydrogens last, ±0.1 kcal/mol)**

O=C(O[C@]12CC[C@@H]1OC[C@H]2OC(F)(F)F)c1cc[nH]n1:

conformer: shape | energy above the lowest (kcal/mol)
- 1: O1-C2-O3-C4 -3°; C2-O3-C4-C5 -80°; C9-C10-O11-C12 -160°; C10-O11-C12-F13 -60°; O1-C2-C16-C17 -1° | 0.00
- 2: O1-C2-O3-C4 -3°; C2-O3-C4-C5 -81°; C9-C10-O11-C12 -100°; C10-O11-C12-F13 56°; O1-C2-C16-C17 -4° | 0.64
- 3: O1-C2-O3-C4 -1°; C2-O3-C4-C5 -79°; C9-C10-O11-C12 -98°; C10-O11-C12-F13 -63°; O1-C2-C16-C17 1° | 0.65
- 4: O1-C2-O3-C4 -2°; C2-O3-C4-C5 -79°; C9-C10-O11-C12 -98°; C10-O11-C12-F13 -65°; O1-C2-C16-C17 -177° | 1.06

O=C(O[C@]12CC[C@@H]1OC[C@@H]2OC(F)(F)F)c1cc[nH]n1:

- 1: O1-C2-O3-C4 3°; C2-O3-C4-C5 -75°; C9-C10-O11-C12 144°; C10-O11-C12-F13 -70°; O1-C2-C16-C17 -4° | 0.00
- 2: O1-C2-O3-C4 4°; C2-O3-C4-C5 -74°; C9-C10-O11-C12 143°; C10-O11-C12-F13 -69°; O1-C2-C16-C17 -177° | 0.52
- 3: O1-C2-O3-C4 5°; C2-O3-C4-C5 -73°; C9-C10-O11-C12 90°; C10-O11-C12-F13 64°; O1-C2-C16-C17 -1° | 0.78
- 4: O1-C2-O3-C4 5°; C2-O3-C4-C5 -73°; C9-C10-O11-C12 89°; C10-O11-C12-F13 64°; O1-C2-C16-C17 -176° | 1.22

C#CCC(=O)Nc1cccc(C(=O)O)c1:

- 1: C2-C3-C4-O5 179°; C3-C4-N6-C7 -180°; C4-N6-C7-C8 1°; C10-C11-C12-O13 180°; C11-C12-O14-H23 -180° | 0.00
- 2: C2-C3-C4-O5 180°; C3-C4-N6-C7 -179°; C4-N6-C7-C8 0°; C10-C11-C12-O13 0°; C11-C12-O14-H23 180° | 0.32
- 3: C2-C3-C4-O5 179°; C3-C4-N6-C7 -180°; C4-N6-C7-C8 -180°; C10-C11-C12-O13 0°; C11-C12-O14-H23 180° | 0.84
- 4: C2-C3-C4-O5 -178°; C3-C4-N6-C7 180°; C4-N6-C7-C8 -180°; C10-C11-C12-O13 179°; C11-C12-O14-H23 -180° | 1.32

CO[C@H]1C(=O)NC(=O)[C@H]1c1ccc(Cl)cc1:

- 1: C1-O2-C3-C4 77°; C7-C9-C10-C11 43° | 0.00
- 2: C1-O2-C3-C4 78°; C7-C9-C10-C11 79° | 0.59
- 3: C1-O2-C3-C4 149°; C7-C9-C10-C11 -138° | 0.88
- 4: C1-O2-C3-C4 -39°; C7-C9-C10-C11 -171° | 2.26
- 5: C1-O2-C3-C4 -52°; C7-C9-C10-C11 -5° | 2.33

CO[C@H]1C(=O)NC(=O)[C@@H]1c1ccc(Cl)cc1:

- 1: C1-O2-C3-C4 81°; C7-C9-C10-C11 159° | 0.00
- 2: C1-O2-C3-C4 80°; C7-C9-C10-C11 -36° | 0.04
- 3: C1-O2-C3-C4 167°; C7-C9-C10-C11 -61° | 1.87
- 4: C1-O2-C3-C4 -52°; C7-C9-C10-C11 170° | 2.31

CCN(C)C(=O)CC(=O)O:

- 1: C1-C2-N3-C4 -76°; C2-N3-C5-O6 -173°; N3-C5-C7-C8 -176°; C5-C7-C8-O9 175°; C7-C8-O10-H21 3°; hydrogen bond O10-H···O6 1.64 Å | 0.00
- 2: C1-C2-N3-C4 82°; C2-N3-C5-O6 -5°; N3-C5-C7-C8 -178°; C5-C7-C8-O9 178°; C7-C8-O10-H21 1°; hydrogen bond O10-H···O6 1.64 Å | 0.02
- 3: C1-C2-N3-C4 -79°; C2-N3-C5-O6 -174°; N3-C5-C7-C8 -177°; C5-C7-C8-O9 177°; C7-C8-O10-H21 1°; hydrogen bond O10-H···O6 1.64 Å | 0.02
- 4: C1-C2-N3-C4 -73°; C2-N3-C5-O6 -173°; N3-C5-C7-C8 179°; C5-C7-C8-O9 179°; C7-C8-O10-H21 1°; hydrogen bond O10-H···O6 1.64 Å | 0.04
- 5: C1-C2-N3-C4 -80°; C2-N3-C5-O6 7°; N3-C5-C7-C8 78°; C5-C7-C8-O9 -12°; C7-C8-O10-H21 180° | 2.25